# Vibrations, computed (gas phase, harmonic)

## NNc1ccccc1SC1CN(C(F)(F)F)C1, C10H12F3N3S

Vibrational wavenumbers, cm⁻¹: 25, 27, 46, 76, 83, 119, 170, 200, 211, 239, 270, 283, 314, 339, 365, 393, 430, 456, 480, 491, 516, 556, 583, 596, 614, 632, 664, 731, 748, 765, 767, 847, 868, 889, 905, 942, 963, 979, 994, 1008, 1060, 1074, 1078, 1103, 1117, 1137, 1146, 1162, 1176, 1191, 1218, 1254, 1269, 1278, 1288, 1304, 1312, 1327, 1341, 1349, 1365, 1458, 1488, 1502, 1523, 1532, 1623, 1640, 1691, 3055, 3075, 3100, 3137, 3145, 3185, 3190, 3204, 3214, 3452, 3561, 3569
Zero-point energy: 583.1 kJ/mol
Entropy at 298.15 K (vibrations below 60 cm^-1 counted as 60): 525.4 J/(mol K)
Rotational constants (GHz): 0.592, 0.299, 0.285

## NNc1cccnc1C(=O)O, C6H7N3O2

Vibrational wavenumbers, cm⁻¹: 84, 116, 133, 213, 248, 273, 288, 398, 408, 446, 555, 567, 617, 650, 684, 715, 784, 793, 822, 824, 868, 936, 958, 1002, 1075, 1104, 1145, 1166, 1217, 1281, 1325, 1348, 1359, 1404, 1468, 1499, 1544, 1626, 1639, 1700, 1794, 3192, 3208, 3234, 3486, 3527, 3558, 3582
Zero-point energy: 364.0 kJ/mol
Entropy at 298.15 K (vibrations below 60 cm^-1 counted as 60): 396.2 J/(mol K)
Rotational constants (GHz): 1.409, 1.187, 0.648

## NNc1cccnc1C(N)=O, C6H8N4O

Vibrational wavenumbers, cm⁻¹: 68, 105, 129, 218, 249, 272, 285, 295, 396, 398, 451, 551, 553, 598, 630, 650, 694, 722, 771, 820, 822, 864, 935, 963, 999, 1075, 1089, 1117, 1155, 1163, 1256, 1296, 1324, 1356, 1396, 1452, 1494, 1540, 1587, 1628, 1635, 1697, 1729, 3183, 3202, 3232, 3480, 3501, 3578, 3594, 3747
Zero-point energy: 394.4 kJ/mol
Entropy at 298.15 K (vibrations below 60 cm^-1 counted as 60): 406.1 J/(mol K)
Rotational constants (GHz): 1.401, 1.190, 0.647